**Calculated dissociation curves (gas phase, molecules kept rigid in the shapes that they have in contact, zero with the same shapes far apart, machine-learned potential, ±0.1 kcal/mol)**

CC(=O)O and ClCl, O···Cl

| distance (Å) | energy (kcal/mol) |
| --- | --- |
| 2.31 | -1.4 |
| 2.51 | -3.7 |
| 2.71 | -4.2 |
| 2.91 | -3.9 |
| 3.11 | -3.3 |
| 3.41 | -2.4 |
| 3.71 | -1.6 |
| 4.21 | -0.8 |
| 4.71 | -0.4 |
| 5.71 | -0.1 |
| 6.71 | 0.0 |
| 8.71 | 0.0 |

CC#C/C=C/Cl and Clc1ccccc1, C···Cl

| distance (Å) | energy (kcal/mol) |
| --- | --- |
| 3.27 | -2.0 |
| 3.47 | -4.1 |
| 3.67 | -4.5 |
| 3.87 | -4.3 |
| 4.07 | -3.7 |
| 4.37 | -2.9 |
| 4.67 | -2.1 |
| 5.17 | -1.3 |
| 5.67 | -0.8 |
| 6.67 | -0.4 |
| 7.67 | -0.2 |
| 9.67 | -0.1 |

C#CC(F)F and CF, C···F

| distance (Å) | energy (kcal/mol) |
| --- | --- |
| 2.61 | -1.0 |
| 2.81 | -2.8 |
| 3.01 | -3.1 |
| 3.21 | -2.9 |
| 3.41 | -2.6 |
| 3.71 | -1.9 |
| 4.01 | -1.4 |
| 4.51 | -0.9 |
| 5.01 | -0.6 |
| 6.01 | -0.3 |
| 7.01 | -0.1 |
| 9.01 | -0.1 |

CC(C)O and CSC, H···S

| distance (Å) | energy (kcal/mol) |
| --- | --- |
| 1.97 | -2.3 |
| 2.17 | -5.3 |
| 2.37 | -5.9 |
| 2.57 | -5.6 |
| 2.77 | -4.8 |
| 3.07 | -3.6 |
| 3.37 | -2.7 |
| 3.87 | -1.6 |
| 4.37 | -1.0 |
| 5.37 | -0.4 |
| 6.37 | -0.2 |
| 8.37 | -0.1 |